Bond strengths, calculated (gas phase, 298.15 K, some bonds left out, from a machine-learned potential, ±0.5 kcal/mol)

NC(=O)c1cn[nH]n1

| bond | radicals formed | bond dissociation enthalpy (kcal/mol) |
| --- | --- | --- |
| C-N | amino radical ([NH2]) + O=[C]c1cn[nH]n1 | 102.6 |
| C-C | N[C]=O + [c]1cn[nH]n1 | 109.5 |
| N-H | [NH]C(=O)c1cn[nH]n1 + hydrogen atom ([H]) | 115.7 |
| C-H | NC(=O)c1[c]n[nH]n1 + hydrogen atom ([H]) | 121.6 |
| N-H | NC(=O)C1=N[N]N=C1 + hydrogen atom ([H]) | 111.6 |

NC(=O)c1cncnn1

| bond | radicals formed | bond dissociation enthalpy (kcal/mol) |
| --- | --- | --- |
| C-N | amino radical ([NH2]) + O=[C]c1cncnn1 | 106.3 |
| C-C | N[C]=O + [c]1cncnn1 | 100.2 |
| C-H | NC(=O)c1[c]ncnn1 + hydrogen atom ([H]) | 108.3 |
| C-H | NC(=O)c1cn[c]nn1 + hydrogen atom ([H]) | 110.9 |

NC(=O)c1cnncn1

| bond | radicals formed | bond dissociation enthalpy (kcal/mol) |
| --- | --- | --- |
| C-N | amino radical ([NH2]) + O=[C]c1cnncn1 | 106.1 |
| C-C | N[C]=O + [c]1cnncn1 | 95.7 |
| N-H | [NH]C(=O)c1cnncn1 + hydrogen atom ([H]) | 117.6 |
| C-H | NC(=O)c1[c]nncn1 + hydrogen atom ([H]) | 111.5 |
| C-H | NC(=O)c1cnn[c]n1 + hydrogen atom ([H]) | 110.7 |

NC(=O)c1cnnnc1

| bond | radicals formed | bond dissociation enthalpy (kcal/mol) |
| --- | --- | --- |
| C-N | amino radical ([NH2]) + O=[C]c1cnnnc1 | 100.7 |
| C-C | N[C]=O + [c]1cnnnc1 | 96.7 |
| N-H | [NH]C(=O)c1cnnnc1 + hydrogen atom ([H]) | 111.9 |
| C-H | NC(=O)c1[c]nnnc1 + hydrogen atom ([H]) | 104.9 |

NC(=O)c1cnon1

| bond | radicals formed | bond dissociation enthalpy (kcal/mol) |
| --- | --- | --- |
| C-N | amino radical ([NH2]) + O=[C]c1cnon1 | 104.6 |
| C-C | N[C]=O + [c]1cnon1 | 108.0 |
| N-H | [NH]C(=O)c1cnon1 + hydrogen atom ([H]) | 116.6 |
| C-H | NC(=O)c1[c]non1 + hydrogen atom ([H]) | 121.4 |

NC(=O)c1cnsc1

| bond | radicals formed | bond dissociation enthalpy (kcal/mol) |
| --- | --- | --- |
| C-N | amino radical ([NH2]) + O=[C]c1cnsc1 | 98.7 |
| C-C | N[C]=O + [c]1cnsc1 | 103.7 |
| N-H | [NH]C(=O)c1cnsc1 + hydrogen atom ([H]) | 111.0 |
| C-H | NC(=O)c1[c]nsc1 + hydrogen atom ([H]) | 109.5 |
| C-H | NC(=O)c1[c]snc1 + hydrogen atom ([H]) | 116.4 |

NC(=O)c1nccnn1

| bond | radicals formed | bond dissociation enthalpy (kcal/mol) |
| --- | --- | --- |
| C-N | amino radical ([NH2]) + O=[C]c1nccnn1 | 103.5 |
| C-C | N[C]=O + [c]1nccnn1 | 97.4 |
| N-H | [NH]C(=O)c1nccnn1 + hydrogen atom ([H]) | 116.2 |
| C-H | NC(=O)c1n[c]cnn1 + hydrogen atom ([H]) | 105.6 |
| C-H | NC(=O)c1nc[c]nn1 + hydrogen atom ([H]) | 109.8 |

NC(=O)c1nnco1

| bond | radicals formed | bond dissociation enthalpy (kcal/mol) |
| --- | --- | --- |
| C-N | amino radical ([NH2]) + O=[C]c1nnco1 | 104.9 |
| C-C | N[C]=O + [c]1nnco1 | 108.7 |
| N-H | [NH]C(=O)c1nnco1 + hydrogen atom ([H]) | 116.8 |
| C-H | NC(=O)c1nn[c]o1 + hydrogen atom ([H]) | 121.9 |